**Electron affinities of radicals, calculated (gas phase, 298.15 K, ±0.02 eV)**

radical	anion	electron affinity (eV)
COC(=O)[CH]C=CBr	COC(=O)[CH-]C=CBr	2.052
COC(=O)[CH]C=CC#N	COC(=O)[CH-]C=CC#N	2.593